## Enthalpies of homolysis, calculated (gas phase, 298.15 K, machine-learned potential, ±2 kJ/mol)

### Cc1ccc(C2CC2Cl)cc1

bond: radicals formed, enthalpy of homolysis (kJ/mol)
C-H: [CH2]c1ccc(C2CC2Cl)cc1 + [H], 370.3
C-Cl: Cc1ccc(C2[CH]C2)cc1 + [Cl], 379.0
C-H: Cc1ccc([C]2CC2Cl)cc1 + [H], 402.2
C-C: [CH3] + ClC1CC1c1cc[c]cc1, 432.7
C-H: Cc1ccc(C2C[C]2Cl)cc1 + [H], 438.0
C-H: Cc1ccc(C2[CH]C2Cl)cc1 + [H], 449.8
C-C: Cc1cc[c]cc1 + ClC1[CH]C1, 466.5
C-H: Cc1[c]cc(C2CC2Cl)cc1 + [H], 470.5
C-H: Cc1c[c]c(C2CC2Cl)cc1 + [H], 472.1

### C=Cc1ccc2cccnc2c1

C-H: C=[C]c1ccc2cccnc2c1 + [H], 429.7
C-H: C=Cc1ccc2cc[c]nc2c1 + [H], 444.2
C-H: [CH]=Cc1ccc2cccnc2c1 + [H], 463.7
C-H: C=Cc1[c]cc2cccnc2c1 + [H], 470.2
C-H: C=Cc1ccc2[c]ccnc2c1 + [H], 470.2
C-H: C=Cc1c[c]c2cccnc2c1 + [H], 471.7
C-H: C=Cc1ccc2c[c]cnc2c1 + [H], 474.3
C-H: C=Cc1[c]c2ncccc2cc1 + [H], 482.3
C-C: [CH]=C + [c]1ccc2cccnc2c1, 487.4

### CN(C)CC(=O)N(C)Cc1ccccc1

C-N: C[N]C + [CH2]C(=O)N(C)Cc1ccccc1, 318.9
C-C: [CH2]N(C)C + CN([C]=O)Cc1ccccc1, 321.8
C-N: [CH3] + C[N]CC(=O)N(C)Cc1ccccc1, 330.5
C-N: C[N]C(=O)CN(C)C + [CH2]c1ccccc1, 330.6
C-H: CN(C)[CH]C(=O)N(C)Cc1ccccc1 + [H], 351.8
C-H: CN(C)CC(=O)N(C)[CH]c1ccccc1 + [H], 356.1
C-N: CN(C)CC(=O)[N]Cc1ccccc1 + [CH3], 375.1
C-N: CN(C)C[C]=O + C[N]Cc1ccccc1, 379.5
C-H: [CH2]N(C)CC(=O)N(C)Cc1ccccc1 + [H], 388.3
C-H: [CH2]N(Cc1ccccc1)C(=O)CN(C)C + [H], 389.2
C-C: [CH2]N(C)C(=O)CN(C)C + [c]1ccccc1, 401.6
C-H: CN(C)CC(=O)N(C)Cc1[c]cccc1 + [H], 470.0
C-H: CN(C)CC(=O)N(C)Cc1c[c]ccc1 + [H], 470.4
C-H: CN(C)CC(=O)N(C)Cc1cc[c]cc1 + [H], 471.6

### C[Si](C)(C)C=CC(F)F

C-H: C[Si](C)(C)C=C[C](F)F + [H], 369.5
C-Si: [CH3] + C[Si](C)C=CC(F)F, 386.4
C-C: [CH]=C[Si](C)(C)C + F[CH]F, 421.8
C-H: [CH2][Si](C)(C)C=CC(F)F + [H], 422.5
C-Si: C[Si](C)C + [CH]=CC(F)F, 426.2
C-H: C[Si](C)(C)[C]=CC(F)F + [H], 426.5
C-F: C[Si](C)(C)C=C[CH]F + [F], 432.7
C-H: C[Si](C)(C)C=[C]C(F)F + [H], 453.6

### CN(C)C(N)NC(=O)c1ccccc1

C-N: C[N]C + N[CH]NC(=O)c1ccccc1, 326.2
C-N: [CH3] + C[N]C(N)NC(=O)c1ccccc1, 332.0
C-N: CN(C)[CH]NC(=O)c1ccccc1 + [NH2], 354.1
C-H: CN(C)[C](N)NC(=O)c1ccccc1 + [H], 381.5
C-N: CN(C)[CH]N + [NH]C(=O)c1ccccc1, 388.3
C-H: [CH2]N(C)C(N)NC(=O)c1ccccc1 + [H], 390.0
C-N: CN(C)C([NH])N + O=[C]c1ccccc1, 408.2
C-C: CN(C)C(N)N[C]=O + [c]1ccccc1, 420.3
N-H: CN(C)C([NH])NC(=O)c1ccccc1 + [H], 431.9
N-H: CN(C)C(N)[N]C(=O)c1ccccc1 + [H], 443.8
C-H: CN(C)C(N)NC(=O)c1[c]cccc1 + [H], 463.5
C-H: CN(C)C(N)NC(=O)c1c[c]ccc1 + [H], 472.0
C-H: CN(C)C(N)NC(=O)c1cc[c]cc1 + [H], 472.2

### CSc1cccc(C=CCCl)c1

C-Cl: [CH2]C=Cc1cccc(SC)c1 + [Cl], 272.4
C-S: [CH3] + [S]c1cccc(C=CCCl)c1, 283.2
C-H: CSc1cccc(C=C[CH]Cl)c1 + [H], 338.2
C-S: C[S] + ClCC=Cc1c[c]ccc1, 362.3
C-H: [CH2]Sc1cccc(C=CCCl)c1 + [H], 393.2
C-C: [CH]=Cc1cccc(SC)c1 + [CH2]Cl, 415.5
C-H: CSc1cccc([C]=CCCl)c1 + [H], 436.2
C-H: CSc1cccc(C=[C]CCl)c1 + [H], 460.3
C-H: CSc1[c]c(C=CCCl)ccc1 + [H], 466.8
C-H: CSc1c[c]cc(C=CCCl)c1 + [H], 471.0
C-H: CSc1[c]ccc(C=CCCl)c1 + [H], 471.4
C-H: CSc1cc[c]c(C=CCCl)c1 + [H], 472.7
C-C: CSc1c[c]ccc1 + [CH]=CCCl, 490.4